A relaxed molecule, computed positions (nm). Atoms in the order of the SMILES, hydrogens last

CC#C/C=C/C=C\C=C\P(C)C

Double bonds: C4=C5, C6=C7, C8=C9
Triple bond: C2#C3

Angles: C1–C2–C3 180°, C2–C3–C4 179°, C3–C4–C5 124°, C4–C5–C6 122°, C5–C6–C7 126°, C6–C7–C8 126°, C7–C8–C9 123°, C8–C9–P10 122°, C9–P10–C11 99°, C9–P10–C12 99°, C11–P10–C12 98°

C4=C5 E: C3 and C6 on opposite sides
C6=C7 Z: C5 and C8 on the same side
C8=C9 E: C7 and P10 on opposite sides

27
CC#C/C=C/C=C\C=C\P(C)C
C -0.1676 -0.6220 0.0418
C -0.1866 -0.4819 0.0778
C -0.2020 -0.3656 0.1071
C -0.2229 -0.2299 0.1434
C -0.1479 -0.1275 0.0977
C -0.1726 0.0091 0.1374
C -0.1026 0.1177 0.0977
C 0.0112 0.1176 0.0079
C 0.0766 0.2294 -0.0281
P 0.2192 0.2264 -0.1397
C 0.1664 0.3575 -0.2576
C 0.3361 0.3269 -0.0393
H -0.1829 -0.6367 -0.0649
H -0.2382 -0.6853 0.0954
H -0.0669 -0.6549 0.0665
H -0.3044 -0.2093 0.2120
H -0.0669 -0.1491 0.0294
H -0.2555 0.0244 0.2056
H -0.1327 0.2146 0.1359
H 0.0454 0.0228 -0.0320
H 0.0429 0.3252 0.0115
H 0.1328 0.4475 -0.2060
H 0.2503 0.3833 -0.3223
H 0.0857 0.3199 -0.3202
H 0.2901 0.4192 -0.0037
H 0.3700 0.2687 0.0463
H 0.4231 0.3521 -0.0999